Conformers (computed, isolated molecules, atoms numbered as in the SMILES, hydrogens last, ±0.1 kcal/mol)

CC(=O)c1nn[nH]c1C

conformer: shape | relative energy (kcal/mol)
1: C1-C2-C4-N5 0° | 0.00
2: C1-C2-C4-N5 180° | 6.72

CC(=O)c1nnc(/C(F)=C/[C@@]2(S)NCCO2)n1C(N)=O

1: C1-C2-C4-N5 15°; N6-C7-C8-F9 133°; C8-C10-C11-S12 -82°; C10-C11-S12-H25 -69°; C7-N17-C18-N19 160°; hydrogen bond N19-H···O3 1.77 Å | 0.00
2: C1-C2-C4-N5 -16°; N6-C7-C8-F9 -134°; C8-C10-C11-S12 -85°; C10-C11-S12-H25 48°; C7-N17-C18-N19 -161°; hydrogen bond N19-H···O3 1.77 Å | 0.08
3: C1-C2-C4-N5 -17°; N6-C7-C8-F9 -134°; C8-C10-C11-S12 164°; C10-C11-S12-H25 67°; C7-N17-C18-N19 -160°; hydrogen bond N19-H···O3 1.77 Å | 1.39
4: C1-C2-C4-N5 16°; N6-C7-C8-F9 133°; C8-C10-C11-S12 -117°; C10-C11-S12-H25 56°; C7-N17-C18-N19 160°; hydrogen bond N19-H···O3 1.77 Å | 1.43

CC(=O)c1nnc(/C(F)=C\[C@@]2(S)NCCO2)n1C(N)=O

1: C1-C2-C4-N5 -1°; N6-C7-C8-F9 103°; C8-C10-C11-S12 98°; C10-C11-S12-H25 -67°; C7-N17-C18-N19 -173°; hydrogen bond N19-H···O3 1.71 Å | 0.00
2: C1-C2-C4-N5 3°; N6-C7-C8-F9 106°; C8-C10-C11-S12 97°; C10-C11-S12-H25 -67°; C7-N17-C18-N19 -178°; hydrogen bond N19-H···O3 1.71 Å | 0.02
3: C1-C2-C4-N5 -5°; N6-C7-C8-F9 68°; C8-C10-C11-S12 127°; C10-C11-S12-H25 77°; C7-N17-C18-N19 -164°; hydrogen bond N19-H···O3 1.70 Å | 1.45
4: C1-C2-C4-N5 5°; N6-C7-C8-F9 77°; C8-C10-C11-S12 127°; C10-C11-S12-H25 74°; C7-N17-C18-N19 180°; hydrogen bond N13-H···O20 2.27 Å; hydrogen bond N19-H···O3 1.68 Å | 1.64
5: C1-C2-C4-N5 4°; N6-C7-C8-F9 106°; C8-C10-C11-S12 95°; C10-C11-S12-H25 -55°; C7-N17-C18-N19 179°; hydrogen bond N19-H···O3 1.71 Å | 2.50

CC(=O)c1nnc([C@@H](c2ccccc2)[Si](C)(C)C)cc1C

1: C1-C2-C4-N5 6°; N6-C7-C8-C9 -82°; C7-C8-C9-C10 45°; C7-C8-Si15-C16 -79° | 0.00
2: C1-C2-C4-N5 1°; N6-C7-C8-C9 -89°; C7-C8-C9-C10 -135°; C7-C8-Si15-C16 47° | 0.01
3: C1-C2-C4-N5 -2°; N6-C7-C8-C9 -124°; C7-C8-C9-C10 48°; C7-C8-Si15-C16 177° | 0.48

CC(=O)c1nnc(CC(=O)n2cnc3c2CCS3)o1

1: C1-C2-C4-N5 -4°; N6-C7-C8-C9 103°; C7-C8-C9-O10 -1°; C8-C9-N11-C12 0° | 0.00
2: C1-C2-C4-N5 -3°; N6-C7-C8-C9 119°; C7-C8-C9-O10 114°; C8-C9-N11-C12 -3° | 0.08
3: C1-C2-C4-N5 -2°; N6-C7-C8-C9 -11°; C7-C8-C9-O10 -103°; C8-C9-N11-C12 -2° | 1.14
4: C1-C2-C4-N5 2°; N6-C7-C8-C9 14°; C7-C8-C9-O10 -108°; C8-C9-N11-C12 1° | 1.15
5: C1-C2-C4-N5 2°; N6-C7-C8-C9 16°; C7-C8-C9-O10 -109°; C8-C9-N11-C12 3° | 1.19

CC(=O)c1nnc(CCO)c(Oc2ncccn2)n1

1: C1-C2-C4-N5 0°; N6-C7-C8-C9 -8°; C7-C8-C9-O10 65°; C8-C9-O10-H27 -69°; C7-C11-O12-C13 -176°; hydrogen bond O10-H···N6 2.16 Å | 0.00
2: C1-C2-C4-N5 6°; N6-C7-C8-C9 88°; C7-C8-C9-O10 71°; C8-C9-O10-H27 -67°; C7-C11-O12-C13 130°; hydrogen bond O10-H···N14 2.17 Å | 1.67
3: C1-C2-C4-N5 0°; N6-C7-C8-C9 10°; C7-C8-C9-O10 -66°; C8-C9-O10-H27 68°; C7-C11-O12-C13 -84°; hydrogen bond O10-H···N6 2.16 Å | 1.81
4: C1-C2-C4-N5 2°; N6-C7-C8-C9 47°; C7-C8-C9-O10 -72°; C8-C9-O10-H27 52°; C7-C11-O12-C13 81°; hydrogen bond O10-H···N6 2.08 Å | 2.74
5: C1-C2-C4-N5 177°; N6-C7-C8-C9 9°; C7-C8-C9-O10 -66°; C8-C9-O10-H27 69°; C7-C11-O12-C13 98°; hydrogen bond O10-H···N6 2.16 Å | 3.45